Calculated positions (Å), a relaxed molecule. Atoms in the order of the SMILES, hydrogens last

atom x y z
C1 -0.661 4.469 0.675
O2 -0.824 3.089 0.397
C3 0.343 2.432 0.175
C4 0.399 1.100 0.031
C5 -0.762 0.235 0.121
C6 -0.763 -1.101 -0.027
C7 0.410 -1.985 -0.324
C8 0.167 -2.765 -1.615
C9 0.656 -2.945 0.839
H10 -1.657 4.889 0.772
H11 -0.114 4.615 1.608
H12 -0.134 4.971 -0.138
H13 1.229 3.053 0.110
H14 1.376 0.683 -0.161
H15 -1.701 0.728 0.333
H16 -1.712 -1.619 0.078
H17 1.303 -1.372 -0.456
H18 1.006 -3.426 -1.832
H19 0.028 -2.093 -2.461
H20 -0.730 -3.380 -1.522
H21 0.863 -2.403 1.761
H22 -0.223 -3.572 1.007
H23 1.499 -3.603 0.626

Bonds of each atom but hydrogen, with their lengths:
C1: O2 1.417, H10 1.085, H11 1.091, H12 1.091
O2: C1 1.417, C3 1.358
C3: O2 1.358, C4 1.341, H13 1.084
C4: C3 1.341, C5 1.451, H14 1.079
C5: C4 1.451, C6 1.344, H15 1.082
C6: C5 1.344, C7 1.499, H16 1.086
C7: C6 1.499, C8 1.528, C9 1.528, H17 1.091
C8: C7 1.528, H18 1.090, H19 1.089, H20 1.092
C9: C7 1.528, H21 1.089, H22 1.093, H23 1.090

Double bonds: C3=C4, C5=C6

SMILES: CO/C=C\C=C/C(C)C